Relaxed molecules: computed positions (Å); atoms in the order of the SMILES, hydrogens last

**N[C@H](O)/C=C/c1ccc(C(F)(F)F)cc1**

Bonds of each atom but hydrogen, with their lengths:
N1: C2 1.44, H16 1.01, H17 1.01
C2: N1 1.44, O3 1.42, C4 1.50, H18 1.08
O3: C2 1.42, H19 0.95
C4: C2 1.50, C5 1.34, H20 1.08
C5: C4 1.34, C6 1.47, H21 1.08
C6: C5 1.47, C7 1.40, C15 1.40
C7: C6 1.40, C8 1.38, H22 1.09
C8: C7 1.38, C9 1.39, H23 1.09
C9: C8 1.39, C10 1.50, C14 1.39
C10: C9 1.50, F11 1.34, F12 1.34, F13 1.33
F11: C10 1.34
F12: C10 1.34
F13: C10 1.33
C14: C9 1.39, C15 1.38, H24 1.09
C15: C6 1.40, C14 1.38, H25 1.08

Double bond: C4=C5
Aromatic bonds: C6:C7, C6:C15, C7:C8, C8:C9, C9:C14, C14:C15

Angles: N1–C2–O3 114°, N1–C2–C4 108°, O3–C2–C4 112°, C2–C4–C5 124°, C4–C5–C6 126°, C5–C6–C7 123°, C5–C6–C15 119°, C7–C6–C15 118°, C6–C7–C8 121°, C7–C8–C9 120°, C8–C9–C10 119°, C8–C9–C14 120°, C10–C9–C14 121°, C9–C10–F11 112°, C9–C10–F12 111°, C9–C10–F13 113°, F11–C10–F12 106°, F11–C10–F13 107°, F12–C10–F13 108°, C9–C14–C15 120°, C6–C15–C14 121°

N1: at (-4.30, -1.10, -0.64)
C2: at (-3.38, -1.31, 0.45)
O3: at (-3.73, -0.64, 1.65)
C4: at (-2.00, -0.96, -0.02)
C5: at (-1.11, -0.29, 0.72)
C6: at (0.26, 0.07, 0.31)
C7: at (0.73, -0.09, -1.00)
C8: at (2.03, 0.25, -1.33)
C9: at (2.88, 0.76, -0.36)
C10: at (4.28, 1.14, -0.75)
F11: at (4.29, 2.18, -1.60)
F12: at (4.90, 0.13, -1.38)
F13: at (5.03, 1.48, 0.30)
C14: at (2.43, 0.93, 0.94)
C15: at (1.13, 0.59, 1.27)
H16: at (-4.26, -0.15, -0.98)
H17: at (-5.25, -1.29, -0.34)
H18: at (-3.43, -2.36, 0.71)
H19: at (-3.69, 0.30, 1.49)
H20: at (-1.75, -1.32, -1.01)
H21: at (-1.39, 0.00, 1.72)
H22: at (0.07, -0.48, -1.77)
H23: at (2.38, 0.12, -2.35)
H24: at (3.10, 1.33, 1.70)
H25: at (0.78, 0.72, 2.28)

**C#CCCC(=O)NCC(F)F**

Bonds of each atom but hydrogen, with their lengths:
C1: C2 1.20, H12 1.06
C2: C1 1.20, C3 1.46
C3: C2 1.46, C4 1.53, H13 1.09, H14 1.10
C4: C3 1.53, C5 1.51, H15 1.09, H16 1.08
C5: C4 1.51, O6 1.22, N7 1.36
O6: C5 1.22
N7: C5 1.36, C8 1.44, H17 1.01
C8: N7 1.44, C9 1.52, H18 1.09, H19 1.09
C9: C8 1.52, F10 1.36, F11 1.36, H20 1.08
F10: C9 1.36
F11: C9 1.36

Double bond: C5=O6
Triple bond: C1#C2

Angles: C1–C2–C3 176°, C2–C3–C4 112°, C3–C4–C5 109°, C4–C5–O6 122°, C4–C5–N7 116°, O6–C5–N7 122°, C5–N7–C8 120°, N7–C8–C9 111°, C8–C9–F10 109°, C8–C9–F11 109°, F10–C9–F11 107°

C1: at (-0.54, -2.40, -0.98)
C2: at (0.51, -1.84, -1.16)
C3: at (1.74, -1.07, -1.35)
C4: at (1.47, 0.44, -1.34)
C5: at (0.90, 0.83, 0.00)
O6: at (1.55, 0.76, 1.03)
N7: at (-0.40, 1.24, 0.00)
C8: at (-1.10, 1.44, 1.24)
C9: at (-1.61, 0.12, 1.79)
F10: at (-2.23, 0.34, 2.98)
F11: at (-2.55, -0.38, 0.94)
H12: at (-1.46, -2.91, -0.82)
H13: at (2.44, -1.31, -0.55)
H14: at (2.21, -1.35, -2.30)
H15: at (0.79, 0.70, -2.15)
H16: at (2.40, 0.98, -1.47)
H17: at (-0.95, 1.06, -0.83)
H18: at (-1.95, 2.11, 1.10)
H19: at (-0.41, 1.87, 1.97)
H20: at (-0.83, -0.62, 1.92)

**CO/C=C\C(=O)OC**

Bonds of each atom but hydrogen, with their lengths:
C1: O2 1.42, H9 1.08, H10 1.09, H11 1.08
O2: C1 1.42, C3 1.34
C3: O2 1.34, C4 1.34, H12 1.08
C4: C3 1.34, C5 1.47, H13 1.07
C5: C4 1.47, O6 1.20, O7 1.35
O6: C5 1.20
O7: C5 1.35, C8 1.43
C8: O7 1.43, H14 1.09, H15 1.08, H16 1.09

Double bonds: C3=C4, C5=O6

Angles: C1–O2–C3 114°, O2–C3–C4 125°, C3–C4–C5 125°, C4–C5–O6 127°, C4–C5–O7 109°, O6–C5–O7 123°, C5–O7–C8 114°

C1: at (-2.14, -1.35, 2.08)
O2: at (-1.10, -0.93, 1.21)
C3: at (-1.32, 0.25, 0.62)
C4: at (-0.47, 0.85, -0.23)
C5: at (0.82, 0.29, -0.65)
O6: at (1.31, -0.75, -0.30)
O7: at (1.41, 1.13, -1.53)
C8: at (2.68, 0.67, -2.00)
H9: at (-1.84, -2.32, 2.46)
H10: at (-2.24, -0.65, 2.91)
H11: at (-3.08, -1.44, 1.55)
H12: at (-2.25, 0.74, 0.88)
H13: at (-0.76, 1.80, -0.64)
H14: at (3.38, 0.56, -1.17)
H15: at (3.03, 1.43, -2.69)
H16: at (2.58, -0.29, -2.50)

**C/C=C/[C@H](C=O)C(C)C**

Bonds of each atom but hydrogen, with their lengths:
C1: C2 1.49, H10 1.09, H11 1.09, H12 1.09
C2: C1 1.49, C3 1.34, H13 1.09
C3: C2 1.34, C4 1.51, H14 1.08
C4: C3 1.51, C5 1.51, C7 1.53, H15 1.10
C5: C4 1.51, O6 1.21, H16 1.11
O6: C5 1.21
C7: C4 1.53, C8 1.52, C9 1.53, H17 1.09
C8: C7 1.52, H18 1.10, H19 1.09, H20 1.09
C9: C7 1.53, H21 1.08, H22 1.09, H23 1.09

Double bonds: C2=C3, C5=O6

Angles: C1–C2–C3 124°, C2–C3–C4 125°, C3–C4–C5 105°, C3–C4–C7 113°, C5–C4–C7 114°, C4–C5–O6 124°, C4–C7–C8 111°, C4–C7–C9 111°, C8–C7–C9 110°

C1: at (-2.40, 1.88, 1.71)
C2: at (-1.84, 0.91, 0.73)
C3: at (-0.67, 0.28, 0.88)
C4: at (-0.10, -0.72, -0.10)
C5: at (-0.23, -2.06, 0.58)
O6: at (0.69, -2.66, 1.09)
C7: at (1.33, -0.39, -0.53)
C8: at (1.82, -1.39, -1.57)
C9: at (1.42, 1.03, -1.08)
H10: at (-2.49, 2.87, 1.27)
H11: at (-1.77, 1.95, 2.60)
H12: at (-3.40, 1.58, 2.03)
H13: at (-2.41, 0.73, -0.18)
H14: at (-0.08, 0.45, 1.77)
H15: at (-0.76, -0.74, -0.98)
H16: at (-1.26, -2.46, 0.64)
H17: at (1.96, -0.48, 0.35)
H18: at (1.19, -1.35, -2.47)
H19: at (1.81, -2.41, -1.19)
H20: at (2.84, -1.16, -1.88)
H21: at (0.77, 1.15, -1.94)
H22: at (2.44, 1.25, -1.40)
H23: at (1.13, 1.77, -0.34)

**CC(=O)N[C@H]1CCC=C[C@@H]1c1ccco1**

Bonds of each atom but hydrogen, with their lengths:
C1: C2 1.51, H16 1.09, H17 1.09, H18 1.09
C2: C1 1.51, O3 1.22, N4 1.36
O3: C2 1.22
N4: C2 1.36, C5 1.45, H19 1.00
C5: N4 1.45, C6 1.53, C10 1.53, H20 1.09
C6: C5 1.53, C7 1.52, H21 1.09, H22 1.10
C7: C6 1.52, C8 1.50, H23 1.10, H24 1.09
C8: C7 1.50, C9 1.33, H25 1.09
C9: C8 1.33, C10 1.51, H26 1.08
C10: C5 1.53, C9 1.51, C11 1.49, H27 1.10
C11: C10 1.49, C12 1.35, O15 1.38
C12: C11 1.35, C13 1.43, H28 1.08
C13: C12 1.43, C14 1.35, H29 1.07
C14: C13 1.35, O15 1.36, H30 1.08
O15: C11 1.38, C14 1.36

Double bonds: C2=O3, C8=C9
Aromatic bonds: C11:C12, C11:O15, C12:C13, C13:C14, C14:O15

Angles: C1–C2–O3 122°, C1–C2–N4 116°, O3–C2–N4 122°, C2–N4–C5 121°, N4–C5–C6 112°, N4–C5–C10 110°, C6–C5–C10 110°, C5–C6–C7 110°, C6–C7–C8 112°, C7–C8–C9 124°, C8–C9–C10 123°, C5–C10–C9 110°, C5–C10–C11 112°, C9–C10–C11 111°, C10–C11–C12 134°, C10–C11–O15 116°, C12–C11–O15 110°, C11–C12–C13 107°, C12–C13–C14 106°, C13–C14–O15 111°, C11–O15–C14 107°

C1: at (0.53, 1.34, -3.49)
C2: at (-0.39, 1.11, -2.32)
O3: at (-1.39, 1.78, -2.15)
N4: at (-0.03, 0.11, -1.47)
C5: at (-0.75, -0.10, -0.23)
C6: at (-2.09, -0.80, -0.45)
C7: at (-2.88, -0.83, 0.85)
C8: at (-2.02, -1.23, 2.01)
C9: at (-0.69, -1.29, 1.96)
C10: at (0.11, -0.93, 0.73)
C11: at (1.37, -0.22, 1.10)
C12: at (1.73, 0.60, 2.11)
C13: at (3.08, 1.01, 1.86)
C14: at (3.44, 0.40, 0.71)
O15: at (2.42, -0.36, 0.22)
H16: at (0.93, 2.35, -3.42)
H17: at (1.36, 0.63, -3.53)
H18: at (-0.05, 1.28, -4.41)
H19: at (0.89, -0.28, -1.57)
H20: at (-0.94, 0.88, 0.22)
H21: at (-2.64, -0.27, -1.23)
H22: at (-1.89, -1.82, -0.80)
H23: at (-3.31, 0.16, 1.05)
H24: at (-3.72, -1.52, 0.76)
H25: at (-2.51, -1.50, 2.94)
H26: at (-0.12, -1.61, 2.82)
H27: at (0.40, -1.85, 0.21)
H28: at (1.10, 0.89, 2.94)
H29: at (3.69, 1.66, 2.46)
H30: at (4.35, 0.39, 0.13)

**CS(=O)(=O)/C=N/N**

Bonds of each atom but hydrogen, with their lengths:
C1: S2 1.76, H8 1.09, H9 1.09, H10 1.08
S2: C1 1.76, O3 1.43, O4 1.43, C5 1.76
O3: S2 1.43
O4: S2 1.43
C5: S2 1.76, N6 1.28, H11 1.09
N6: C5 1.28, N7 1.37
N7: N6 1.37, H12 1.00, H13 1.00

Double bonds: S2=O3, S2=O4, C5=N6

Angles: C1–S2–O3 109°, C1–S2–O4 109°, C1–S2–C5 104°, O3–S2–O4 119°, O3–S2–C5 107°, O4–S2–C5 107°, S2–C5–N6 119°, C5–N6–N7 117°

C1: at (-0.10, -0.93, -1.64)
S2: at (0.12, 0.76, -1.19)
O3: at (1.45, 1.16, -1.53)
O4: at (-0.99, 1.52, -1.68)
C5: at (0.01, 0.76, 0.57)
N6: at (-0.09, -0.35, 1.19)
N7: at (-0.24, -0.30, 2.55)
H8: at (-1.08, -1.26, -1.31)
H9: at (0.69, -1.53, -1.20)
H10: at (-0.03, -0.93, -2.72)
H11: at (0.03, 1.75, 1.02)
H12: at (0.16, 0.51, 2.99)
H13: at (0.07, -1.16, 2.96)